Computed isomers (gas phase, 298.15 K):

**C8H12O4 (±0.2 kcal/mol)**

| isomer | relative enthalpy (kcal/mol) |
| --- | --- |
| CC(=O)OC/C=C/C(=O)CCO | 0.0 |
| CC(=O)OC/C=C\C(=O)CCO | 1.0 |

**C10H12O3S (±0.2 kcal/mol)**

| isomer | relative enthalpy (kcal/mol) |
| --- | --- |
| CS(=O)(=O)c1cccc(/C=C/CO)c1 | 0.0 |
| CS(=O)(=O)c1cccc(/C=C\CO)c1 | 1.7 |

**C7H12S (±0.4 kcal/mol)**

| isomer | relative enthalpy (kcal/mol) |
| --- | --- |
| C/C=C(\SC)C1CC1 | 17.3 |
| CSC/C=C\C1CC1 | 19.4 |
| C1C[C@H]2CC[C@H]2CS1 | 0.0 |
| C#CCCCCSC | 26.1 |

**C13H16O2 (±0.2 kcal/mol)**

| isomer | relative enthalpy (kcal/mol) |
| --- | --- |
| COC/C=C/C(=O)Cc1ccc(C)cc1 | 0.0 |
| COC/C=C\C(=O)Cc1ccc(C)cc1 | 0.7 |

**C16H19N (±0.7 kcal/mol)**

| isomer | relative enthalpy (kcal/mol) |
| --- | --- |
| CC(C)c1cccc(NCc2ccccc2)c1 | 1.4 |
| CC(C)(C)c1cccc(Cc2ccncc2)c1 | 0.0 |
| CCc1cccc(NCCc2ccccc2)c1 | 1.3 |

**C9H12O5 (±0.6 kcal/mol)**

| isomer | relative enthalpy (kcal/mol) |
| --- | --- |
| CC(=O)O[C@H]1CC[C@H](OC(C)=O)C1=O | 0.0 |
| COC(=O)[C@](O)(Cc1ccco1)OC | 32.4 |
| C=C[C@H](O/C=C\OC(C)=O)OC(C)=O | 36.6 |
| COC(=O)CC(=O)/C=C/COC(C)=O | 17.1 |
| COC(=O)CC(=O)C(=O)CCC(C)=O | 14.5 |

**C14H22N2Si (±0.7 kcal/mol)**

| isomer | relative enthalpy (kcal/mol) |
| --- | --- |
| C[Si](C)(C)c1cccc(/N=N/C2CCCC2)c1 | 0.3 |
| C=C[C@H](N/C=C/c1ccc(N)cc1)[Si](C)(C)C | 0.0 |

**C7H8O (±0.4 kcal/mol)**

| isomer | relative enthalpy (kcal/mol) |
| --- | --- |
| C#C/C=C\C[C@H]1CO1 | 23.3 |
| CC#C/C=C\[C@H]1CO1 | 19.0 |
| CC#C/C=C\C=C\O | 0.0 |
| C#CC[C@H]1C=COC1 | 3.7 |
| C=CCC#CCC=O | 3.5 |